**Electron affinities of radicals (calculated, gas phase, 298.15 K, ±2 kJ/mol)**

radical            anion               electron affinity (kJ/mol)
COC([O])CC1CSCSC1  COC([O-])CC1CSCSC1  269.4